**Isomers, computed (gas phase, 298.15 K)**

C8H15NO2 (±0.5 kcal/mol):

| isomer | enthalpy above the lowest of these (kcal/mol) |
| --- | --- |
| COC(=O)[C@H]1CCC[C@@H](N)C1 | 0.0 |
| C=C(C)C[C@H](CN)CC(=O)O | 7.8 |
| COC[C@](O)(C#N)C(C)(C)C | 27.2 |
| COCN(C=O)CC1CCC1 | 38.0 |
| OCC[C@H]1CCC[C@@H]1/C=N/O | 50.1 |

C13H19N3 (±0.7 kcal/mol):

| isomer | enthalpy above the lowest of these (kcal/mol) |
| --- | --- |
| CN(C)c1nc2ccc(C(C)(C)C)cc2[nH]1 | 0.0 |
| CN(C)c1ccc2nc(C(C)(C)C)[nH]c2c1 | 2.5 |
| CC(C)(C)C[C@](N)(C#N)c1ccc(N)cc1 | 7.3 |
| c1ncc2c(n1)[C@H]1CCCC[C@@H]1CCCN2 | 7.5 |
| c1ccc(N[C@]23CCCN[C@H]2CCN3)cc1 | 13.8 |
| c1ccc(CC[C@]23CNC[C@H]2NCN3)cc1 | 21.0 |
| C(=N\c1ccn[nH]1)/[C@H]1CCC[C@H]2CCC[C@H]21 | 24.5 |
| C(=C\n1ccnc1)/[C@H]1CN[C@H]2CCCC[C@H]12 | 25.9 |
| C(=N\c1cn[nH]c1)/[C@H]1CCC[C@H]2CCC[C@H]21 | 28.2 |
| C[C@H]([C@@H]1CCNC1)[C@@H]1Cc2ccnnc2C1 | 36.8 |

C13H11FO2 (±0.3 kcal/mol):

| isomer | enthalpy above the lowest of these (kcal/mol) |
| --- | --- |
| CC#CCC(=O)/C=C(\O)c1ccc(F)cc1 | 0.0 |
| CC#CCC(=O)/C=C(/O)c1ccc(F)cc1 | 13.8 |

C4H9NOS (±0.3 kcal/mol):

| isomer | enthalpy above the lowest of these (kcal/mol) |
| --- | --- |
| CS[N@]1C[C@H]1CO | 0.0 |
| CSN1CCCO1 | 11.3 |

C10H8FNO4 (±0.3 kcal/mol):

| isomer | enthalpy above the lowest of these (kcal/mol) |
| --- | --- |
| O=C(/C=C(\O)F)Cc1ccc([N+](=O)[O-])cc1 | 0.0 |
| O=C(/C=C(/O)F)Cc1ccc([N+](=O)[O-])cc1 | 13.1 |

C9H14ClF (±0.2 kcal/mol):

| isomer | enthalpy above the lowest of these (kcal/mol) |
| --- | --- |
| C=C[C@H](CF)C[C@H](C=C)CCl | 0.0 |
| C=C[C@@H](CCl)C[C@H](C=C)CF | 0.6 |

C9H18OSi (±0.5 kcal/mol):

| isomer | enthalpy above the lowest of these (kcal/mol) |
| --- | --- |
| C[Si](C)(C)/C=C/C=C\CCO | 0.0 |
| C=CO[C@H](C)/C=C/[Si](C)(C)C | 6.8 |
| C[Si](C)(C)/C=C/[C@H](O)C1CC1 | 9.5 |
| C=CO[C@H](/C=C/C)[Si](C)(C)C | 10.6 |

C7H7F3O2 (±0.2 kcal/mol):

| isomer | enthalpy above the lowest of these (kcal/mol) |
| --- | --- |
| C=C[C@H](O/C=C/C=O)C(F)(F)F | 0.0 |
| C=C[C@H](O/C=C\C=O)C(F)(F)F | 2.5 |